Tree of single atoms of H, O and S, H4S2O6, calculated

Start (Å):
S (0.08, 0.06, 0.02); O (0.01, 1.40, 0.01); H (0.01, 2.94, -0.05); H (0.06, 4.31, -0.03); O (-0.01, 5.86, -0.02); O (-0.11, 7.25, 0.08); H (-3.10, 3.02, -0.00); O (-1.51, 2.62, -0.01); H (1.60, 2.61, -0.03); O (3.16, 3.26, -0.00); O (-2.07, 5.69, -0.04); S (2.01, 5.67, -0.05)

Relaxed: HSO3, SO, H2, HO and O
Energy released: 348 kcal/mol, ±2%

Relaxed positions (Å):
S (0.73, 0.68, -0.47); O (1.76, 1.53, 0.17); H (-0.52, 3.54, -1.98); H (-0.52, 3.67, -2.71); O (-0.13, 5.27, 0.61); O (-0.71, 6.03, -0.29); H (-1.75, 3.51, 0.68); O (-0.92, 2.99, 0.67); H (1.79, 3.16, 1.06); O (1.95, 4.07, 1.38); O (-3.08, 5.14, 0.54); S (1.55, 5.09, 0.22)

Heated to 2200 K, 1.5 ps at each temperature: 2 SO2 (sulfur dioxide), H2 (hydrogen) and 2 HO